**Reaction energies, computed (gas phase, 298.15 K, ±2 kJ/mol)**

reaction: ΔH (kJ/mol)
- COC1(C=O)CC1 + ClCl = COC1(C=O)CC1Cl + Cl: -107.1
- COC1(C=O)CC1 + CO = COC(O)C1(OC)CC1: -45.1
- COC1(C=O)CC1 + [H][H] = CCC(C=O)OC: -140.4
- COC1(C=O)CC1 + CN = CN=CC1(OC)CC1 + O: -18.2
- COC1(Cl)CCC1F = COC1=C(F)CC1 + Cl: 85.0
- COC1(Cl)CCC1F + ClCl = COC1(Cl)CC(Cl)C1F + Cl: -121.2
- COC1(Cl)CCC1F + [H][H] = COC(C)(Cl)C(C)F: -147.8
- COC1(Cl)CCC1F + O = COC1(O)CCC1F + Cl: 6.5
- COC1(Cl)CCCN1 + O = COC1(O)CCCN1 + Cl: -1.4
- COC1(Cl)CCCN1 = COC1=CCCN1 + Cl: 69.7
- COC1(Cl)CCCN1 + ClCl = COC1(Cl)CCC(Cl)N1 + Cl: -138.7
- COC1(Cl)CCCN1 + ClCl = COC1(Cl)CC(Cl)CN1 + Cl: -120.9
- COC1(F)CC1F + [H][H] = COC(F)CCF: -190.1
- COC1(F)CC1F + ClCl = COC1(F)CC1(F)Cl + Cl: -113.1
- COC1(F)CC1F + ClCl = COC1(F)C(F)C1Cl + Cl: -100.0
- COC1(F)CC1F + [H][H] = COC(C)(F)CF: -196.7